# Proton affinities, computed (gas phase, 298.15 K, ±0.5 kcal/mol)

## FC(F)(F)Oc1c[nH]cn1

ion formed: atom; proton affinity (kcal/mol)
FC(F)(F)Oc1c[nH]c[nH+]1: N; 216.0
FC(F)(F)[OH+]c1c[nH]cn1: O; 167.0

## FC(F)c1nnsn1

FC(F)c1nsn[nH+]1: N; 190.5
FC(F)c1n[nH+]sn1: N; 181.3
FC(F)c1nns[nH+]1: N; 179.0